**Geometry (computed, isolated molecules, Å, at the energy minimum)**

**Cc1c(Cl)[nH]c(C(C)(C)C)c1/C=N/OCC(=O)c1ccccc1, C18H21ClN2O2**

44
Cc1c(Cl)[nH]c(C(C)(C)C)c1/C=N/OCC(=O)c1ccccc1 C18H21ClN2O2
C 2.0691 2.4760 -1.1815
H -2.3944 0.5631 3.5574
H -2.2923 -0.2161 0.6502
C 0.1458 1.0174 2.7874
H 2.6585 2.8443 -2.0225
C 0.6022 2.8398 -1.3779
O 2.3070 1.0829 -1.1326
C -1.8545 -0.3503 3.3117
H -0.4110 1.9192 3.0465
C 1.2870 -2.9536 1.0106
C 1.6570 -0.7018 -0.0101
N -0.3249 -2.4756 2.4709
C 0.9607 -1.5536 0.9299
C -0.2217 2.0824 -2.3622
H -2.0295 2.8684 -1.5418
H -1.0109 -2.6081 3.1903
Cl 0.3327 -5.0634 2.5722
O 0.1360 3.7632 -0.7425
H -3.4935 1.6764 -3.1623
C 2.3067 -3.6953 0.2137
C -1.8481 0.7600 -4.1963
H 2.3986 2.9657 -0.2655
H -0.0234 -0.0063 -5.0264
H 2.3756 -1.1817 -0.6716
H -2.4789 0.2456 -4.9076
H 0.6391 0.6467 3.6868
H -1.3888 -0.7096 4.2316
H 2.0908 -3.6482 -0.8540
H -2.0725 1.4301 1.2654
C -0.8167 -0.0377 2.2315
C 0.3468 1.2687 -3.3431
H -0.8644 0.7218 0.1932
C -0.4670 0.6168 -4.2628
H 0.9019 1.2822 2.0538
C -2.4196 1.5661 -3.2143
N 1.4862 0.5635 -0.1096
H 2.3204 -4.7433 0.5059
H -2.5897 -1.0817 2.9704
C 0.4705 -3.4702 1.9722
C -1.6093 2.2298 -2.3059
H 3.3072 -3.2908 0.3691
C -0.0515 -1.2867 1.8540
H 1.4177 1.1383 -3.3874
C -1.5546 0.5058 1.0034

Rotational constants (GHz): 0.368, 0.136, 0.128

**Nc1ccnc(CCO)n1, C6H9N3O**

19
Nc1ccnc(CCO)n1 C6H9N3O
H 2.7156 -0.3710 0.1325
C 0.6477 -1.5921 -0.7258
N 0.9023 0.5129 0.4635
C 0.0817 -0.3015 -0.2027
H -3.4686 0.6719 -0.9464
N -1.2082 -0.0698 -0.4675
H 1.0226 2.3210 1.4500
C -1.7255 1.0758 -0.0244
N -3.0497 1.2816 -0.2672
O 3.0007 -1.2404 -0.1768
H -1.3656 2.9260 1.0650
C 0.3614 1.6594 0.9061
H 1.6470 -2.1626 1.0910
C -0.9518 2.0003 0.6945
H 0.9088 -1.4472 -1.7771
H -3.4107 2.2148 -0.2083
H -0.1434 -2.3414 -0.6930
H 2.1566 -3.0630 -0.3377
C 1.8791 -2.0748 0.0243

Rotational constants (GHz): 3.350, 0.827, 0.679

**CC(=O)C[C@@H]1C(=O)N[C@@H]1C1CC1, C9H13NO2**

25
CC(=O)C[C@@H]1C(=O)N[C@@H]1C1CC1 C9H13NO2
H 1.4488 -2.2896 2.4456
C 1.1795 -1.2535 2.3123
H -3.0784 -0.2128 -2.3202
H -0.2543 -0.5907 -1.6279
C -2.9376 -0.3733 -1.2512
H -0.6721 -0.0184 2.3602
N 2.5077 0.6511 -0.2220
C -1.8427 0.5178 -0.7278
C 0.8225 -0.7889 0.9253
H 1.2080 1.2553 1.3747
C 1.9743 1.1284 -1.3864
C -0.2467 -0.9311 1.9705
H -2.6483 -1.4168 -1.1181
O 2.4436 1.3655 -2.4695
H 3.4408 0.3549 0.0123
O -2.0073 1.2470 0.2255
H -3.8625 -0.1792 -0.7179
H 0.2733 2.2442 -0.5849
C 1.2357 0.5879 0.5112
H 0.8599 -1.5384 0.1455
C -0.5199 0.4558 -1.4624
H -0.9421 -1.7511 1.8761
C 0.5759 1.2131 -0.7558
H 1.7123 -0.5576 2.9442
H -0.6703 0.8804 -2.4595

Rotational constants (GHz): 1.064, 0.837, 0.529

**CC(=O)C[C@@](O)(C#N)[C@@H]1CO1, C7H9NO3**

20
CC(=O)C[C@@](O)(C#N)[C@@H]1CO1 C7H9NO3
C -0.1952 -2.9408 1.1356
H 0.3994 -2.7620 2.0326
H 1.7649 1.8054 -0.0583
C -0.1806 0.7797 -0.0154
O -1.9026 -1.3490 0.6767
H -1.0170 -3.6098 1.3679
C 0.2966 -0.6750 0.0440
C -0.3435 1.2963 1.3699
H -0.4384 2.6035 -2.1071
H 0.4650 -3.3904 0.3942
O 1.1951 1.2483 -2.0198
O -1.3710 0.9075 -0.7403
C -0.7210 -1.6297 0.6327
N -0.4306 1.6883 2.4543
C 0.8988 1.6152 -0.6836
H 1.2332 -0.7462 0.5993
H -1.9759 0.2452 -0.3741
H 1.2342 3.3759 -1.9501
C 0.5861 2.5280 -1.7759
H 0.5024 -0.9904 -0.9825

Rotational constants (GHz): 1.727, 0.796, 0.679

**N#CC/C=C/OC[C@@H]1CO1, C7H9NO2**

19
N#CC/C=C/OC[C@@H]1CO1 C7H9NO2
C -0.0107 -0.7995 -0.9525
N 0.1346 1.9664 4.1960
C -1.4712 1.8050 2.1345
C 0.7482 -1.7657 -1.8071
H 0.8229 0.2859 2.0328
H 0.9236 -2.7440 -1.3756
C -0.9536 0.8940 1.0533
H -1.5768 0.8203 0.1746
C 0.1921 0.2169 1.1573
H 1.7789 -0.2181 -2.9778
O 0.7306 -0.6181 0.2410
C 1.6492 -1.2850 -2.8482
H 2.4649 -1.9129 -3.1791
H -1.6198 2.8131 1.7445
H -1.0036 -1.1943 -0.7185
H -2.4439 1.4624 2.4910
C -0.5809 1.9015 3.2907
H -0.1278 0.1488 -1.4836
O 0.3431 -1.7767 -3.1731

Rotational constants (GHz): 5.261, 0.448, 0.427

**N#CC/C=C\OC[C@@H]1CO1, C7H9NO2**

19
N#CC/C=C\OC[C@@H]1CO1 C7H9NO2
H -1.7052 -2.7355 -1.5853
C -0.8452 -0.1210 0.0171
H 0.8558 1.0051 1.5593
H 2.2168 0.0104 1.0013
H -0.4655 -2.6769 -0.3392
H 1.9003 3.1950 1.0810
H 2.5624 3.5227 -0.6010
O 0.4515 -0.5030 0.1967
H -1.0562 0.9309 0.1560
H 2.0341 1.1621 -1.2803
O 0.6562 2.5833 -0.5274
N -3.0217 -3.9640 0.9735
C -1.7870 -0.9971 -0.3263
C 1.6254 1.5446 -0.3520
C -2.3480 -3.3053 0.3036
H -2.7960 -0.6357 -0.4521
C 1.9261 2.9214 0.0336
C -1.5103 -2.4561 -0.5486
C 1.3065 0.5195 0.6902

Rotational constants (GHz): 5.415, 0.467, 0.452